**Calculated reaction thermochemistry (isolated molecules, 298.15 K, from a machine-learned potential, ±0.03 eV)**

reaction: heat of reaction (eV)
c1ccc(OC2=NNCC2)cc1 + nitric acid (O[N+](=O)[O-]) = O=[N+]([O-])c1cccc(OC2=NNCC2)c1 + water (O): -1.302
C=CCNC[N+](=O)[O-] + hydrogen bromide (Br) = CC(Br)CNC[N+](=O)[O-]: -0.860
CC(C)(C)c1cccc(C(N)=O)c1 + methane (C) = isobutane (CC(C)C) + Cc1cccc(C(N)=O)c1: 0.142